Car of single atoms of Be and O, Be13O13, calculated:

Start (Å):
O (-5.54, 0.06, -0.02); Be (-3.88, 0.02, 0.10); O (-2.30, 0.01, -0.01); Be (-0.64, -0.03, -0.05); O (1.03, 0.11, -0.02); Be (2.49, -0.08, -0.07); O (4.24, 0.13, 0.12); Be (5.58, 0.38, -0.01); O (5.58, 1.92, -0.03); Be (4.19, 2.29, 0.06); O (2.60, 2.28, 0.01); Be (1.87, 3.83, -0.01); O (0.64, 4.49, -0.06); Be (-1.04, 4.43, 0.04); O (-2.37, 4.13, -0.07); Be (-3.13, 2.49, -0.04); O (-4.45, 2.16, 0.01); Be (-5.51, 1.69, 0.07); O (-1.64, -1.56, 0.04); Be (-4.70, -1.65, -0.03); O (-4.09, -3.16, 0.02); Be (-2.60, -3.05, -0.03); O (4.92, -1.73, 0.01); Be (1.80, -1.79, 0.03); O (2.53, -3.01, -0.12); Be (4.15, -3.04, -0.04)

Relaxed: Be13O13
Energy released: 758 kcal/mol, ±2%

Cube of single atoms of S and Zn, Zn7S12:

Start (Å):
Zn -0.05 0.06 0.06
Zn 1.94 0.13 -0.04
Zn 3.84 -0.01 0.06
S 4.02 1.72 0.01
Zn 4.11 3.65 0.05
Zn 2.64 4.17 -0.02
S 0.58 4.06 -0.02
S 0.00 2.83 0.03
S -0.02 -0.01 3.06
S 2.84 -0.02 4.06
S 4.13 0.60 4.10
S 4.06 2.66 4.18
S 3.64 4.07 4.16
S 1.68 4.00 4.15
Zn 0.12 3.84 4.14
S 0.07 1.95 4.05
S 4.23 -0.09 1.95
Zn 4.12 4.12 2.04
S -0.04 4.12 2.08

Relaxed: Zn7S12
Energy released: 1597 kcal/mol, ±2%

Heated to 2200 K, 1.5 ps at each temperature: Zn5S10, S2 and 2 Zn